## Enthalpies of homolysis of C#CCOC(=O)C(N)C(C)C (calculated, gas phase, 298.15 K, some bonds left out, ±0.02 eV)

bond: radicals formed | enthalpy of homolysis (eV)
- C-C: [C]#C + [CH2]OC(=O)C(N)C(C)C | 5.259
- C-O: C#CC[O] + CC(C)C(N)[C]=O | 4.321
- C-C: C#CCO[C]=O + CC(C)[CH]N | 3.798
- C-N: C#CCOC(=O)[CH]C(C)C + [NH2] | 3.494
- C-C: C#CCOC(=O)[CH]N + C[CH]C | 3.007
- C-C: C#CCOC(=O)C(N)[CH]C + [CH3] | 3.879
- C-H: [C]#CCOC(=O)C(N)C(C)C + [H] | 5.794
- C-H: C#C[CH]OC(=O)C(N)C(C)C + [H] | 3.799
- C-H: C#CCOC(=O)[C](N)C(C)C + [H] | 3.469
- N-H: C#CCOC(=O)C([NH])C(C)C + [H] | 4.377
- C-H: C#CCOC(=O)C(N)[C](C)C + [H] | 4.220
- C-H: C#CCOC(=O)C(N)C([CH2])C + [H] | 4.412